Calculated heats of reaction (isolated molecules, 298.15 K, machine-learned potential, ±3 kJ/mol):

reaction: type | ΔH (kJ/mol)
- COC(=O)C1CC1B(O)O + water, O = methanol, CO + O=C(O)C1CC1B(O)O: hydrolysis of the C(=O)-O bond | 21.9
- COC(=O)C1CC1B(O)O + hydrogen, [H][H] = COC(=O)CCCB(O)O: opening of the three-membered ring with hydrogen | -129.7